Conformers, computed (isolated molecules, atoms numbered as in the SMILES, hydrogens last, ±0.1 kcal/mol)

C=C[C@H](CN)CCC(C)=O

| conformer | shape | energy above the lowest (kcal/mol) |
| --- | --- | --- |
| 1 | C1-C2-C3-C4 -115°; C2-C3-C4-N5 65°; C3-C4-N5-H17 -178°; C2-C3-C6-C7 -57°; C3-C6-C7-C8 83° | 0.00 |
| 2 | C1-C2-C3-C4 -125°; C2-C3-C4-N5 -64°; C3-C4-N5-H17 164°; C2-C3-C6-C7 -64°; C3-C6-C7-C8 -69° | 0.74 |
| 3 | C1-C2-C3-C4 -130°; C2-C3-C4-N5 170°; C3-C4-N5-H17 -74°; C2-C3-C6-C7 -74°; C3-C6-C7-C8 -61° | 1.06 |
| 4 | C1-C2-C3-C4 108°; C2-C3-C4-N5 -66°; C3-C4-N5-H17 -67°; C2-C3-C6-C7 -69°; C3-C6-C7-C8 -72° | 1.24 |
| 5 | C1-C2-C3-C4 -123°; C2-C3-C4-N5 62°; C3-C4-N5-H17 62°; C2-C3-C6-C7 -67°; C3-C6-C7-C8 -66° | 1.29 |

Br[C@H]1CCCCCN1

| conformer | shape | energy above the lowest (kcal/mol) |
| --- | --- | --- |
| 1 | differs in other angles | 0.00 |
| 2 | differs in other angles | 5.20 |
| 3 | differs in other angles | 6.02 |
| 4 | differs in other angles | 6.20 |

C#CC[C@H](CN)Cc1ccc(N)cc1

| conformer | shape | energy above the lowest (kcal/mol) |
| --- | --- | --- |
| 1 | C2-C3-C4-C5 58°; C3-C4-C5-N6 55°; C4-C5-N6-H21 166°; C3-C4-C7-C8 -59°; C4-C7-C8-C9 101° | 0.00 |
| 2 | C2-C3-C4-C5 59°; C3-C4-C5-N6 57°; C4-C5-N6-H21 -66°; C3-C4-C7-C8 -60°; C4-C7-C8-C9 -77° | 0.26 |
| 3 | C2-C3-C4-C5 -174°; C3-C4-C5-N6 64°; C4-C5-N6-H21 70°; C3-C4-C7-C8 61°; C4-C7-C8-C9 -89° | 0.44 |
| 4 | C2-C3-C4-C5 -65°; C3-C4-C5-N6 -66°; C4-C5-N6-H21 158°; C3-C4-C7-C8 178°; C4-C7-C8-C9 -115° | 0.62 |
| 5 | C2-C3-C4-C5 64°; C3-C4-C5-N6 173°; C4-C5-N6-H21 77°; C3-C4-C7-C8 -59°; C4-C7-C8-C9 -76° | 0.74 |

C[Si](C)(C)[C@H](O)CC(=O)CCC#N

| conformer | shape | energy above the lowest (kcal/mol) |
| --- | --- | --- |
| 1 | C1-Si2-C5-O6 179°; Si2-C5-O6-H24 167°; Si2-C5-C7-C8 180°; C5-C7-C8-O9 5°; C7-C8-C10-C11 -162°; hydrogen bond O6-H···O9 2.20 Å | 0.00 |
| 2 | C1-Si2-C5-O6 -58°; Si2-C5-O6-H24 172°; Si2-C5-C7-C8 -177°; C5-C7-C8-O9 -7°; C7-C8-C10-C11 169°; hydrogen bond O6-H···O9 2.15 Å | 0.22 |
| 3 | C1-Si2-C5-O6 65°; Si2-C5-O6-H24 62°; Si2-C5-C7-C8 -178°; C5-C7-C8-O9 72°; C7-C8-C10-C11 176° | 1.41 |
| 4 | C1-Si2-C5-O6 -60°; Si2-C5-O6-H24 -75°; Si2-C5-C7-C8 69°; C5-C7-C8-O9 21°; C7-C8-C10-C11 -172°; hydrogen bond O6-H···O9 2.06 Å | 1.42 |
| 5 | C1-Si2-C5-O6 -178°; Si2-C5-O6-H24 -77°; Si2-C5-C7-C8 68°; C5-C7-C8-O9 23°; C7-C8-C10-C11 -164°; hydrogen bond O6-H···O9 2.05 Å | 2.11 |

O=C(O/C=N\O)c1nnsc1N(CF)[C@H](F)C(=O)O

| conformer | shape | energy above the lowest (kcal/mol) |
| --- | --- | --- |
| 1 | O1-C2-O3-C4 -5°; C2-O3-C4-N5 174°; C4-N5-O6-H21 180°; O1-C2-C7-N8 -20°; S10-C11-N12-C13 -99° | 0.00 |
| 2 | O1-C2-O3-C4 -2°; C2-O3-C4-N5 178°; C4-N5-O6-H21 180°; O1-C2-C7-N8 -177°; S10-C11-N12-C13 34°; hydrogen bond O19-H···O1 1.77 Å | 0.39 |
| 3 | O1-C2-O3-C4 1°; C2-O3-C4-N5 -177°; C4-N5-O6-H21 180°; O1-C2-C7-N8 173°; S10-C11-N12-C13 -26° | 1.20 |
| 4 | O1-C2-O3-C4 -1°; C2-O3-C4-N5 179°; C4-N5-O6-H21 0°; O1-C2-C7-N8 -175°; S10-C11-N12-C13 31°; hydrogen bond O19-H···O1 1.78 Å | 1.92 |
| 5 | O1-C2-O3-C4 -3°; C2-O3-C4-N5 176°; C4-N5-O6-H21 180°; O1-C2-C7-N8 -167°; S10-C11-N12-C13 23° | 1.95 |

C=Cc1c(N)cc(Cl)cc1Sc1cc(C(F)F)nnc1S(C)(=O)=O

| conformer | shape | energy above the lowest (kcal/mol) |
| --- | --- | --- |
| 1 | C1-C2-C3-C4 60°; C3-C4-N5-H28 -160°; C9-C10-S11-C12 -111°; C10-S11-C12-C13 17°; C13-C14-C15-F16 -64° | 0.00 |
| 2 | C1-C2-C3-C4 59°; C3-C4-N5-H28 -161°; C9-C10-S11-C12 -113°; C10-S11-C12-C13 23°; C13-C14-C15-F16 47° | 0.02 |
| 3 | C1-C2-C3-C4 -128°; C3-C4-N5-H28 30°; C9-C10-S11-C12 -119°; C10-S11-C12-C13 23°; C13-C14-C15-F16 -55° | 0.58 |
| 4 | C1-C2-C3-C4 -43°; C3-C4-N5-H28 -156°; C9-C10-S11-C12 -93°; C10-S11-C12-C13 -8°; C13-C14-C15-F16 -64° | 1.02 |
| 5 | C1-C2-C3-C4 63°; C3-C4-N5-H28 -23°; C9-C10-S11-C12 -127°; C10-S11-C12-C13 -140°; C13-C14-C15-F16 56° | 3.35 |